Calculated reaction energies (isolated molecules, 298.15 K, machine-learned potential, ±0.03 eV)

reaction	type	ΔH (eV)	ΔG (eV)
O=C(CC1CCC1)CC(O)c1ccncc1 + [H][H] = CCCCCC(=O)CC(O)c1ccncc1	opening of the four-membered ring with hydrogen	-1.495	-1.232
O=C(CC1CCC1)CC(O)c1ccncc1 + C = CC(=O)CC(O)c1ccncc1 + CC1CCC1	exchange of groups with methane	0.104	-0.061
O=C(CCO)CC1CO1 + O = O=C(CCO)CC(O)CO	opening of the epoxide with water	-1.004	-0.532
O=C(CCO)CC1CO1 + C = CCC1CO1 + O=CCCO	exchange of groups with methane	0.402	0.312
O=C(CCO)CCO + C#N = N#CC(O)(CCO)CCO	addition of hydrogen cyanide to the carbonyl group	-0.429	0.036
O=C(CCO)CCO = C=CC(=O)CCO + O	loss of water	0.345	-0.145